Computed geometry (gas phase, Å, at the energy minimum)

O=Cc1nn[nH]c1Cl, C3H2ClN3O

10
O=Cc1nn[nH]c1Cl
Cl -0.58 0.88 -2.20
C -0.14 -0.39 0.27
N 1.34 0.96 1.12
O -1.74 -1.84 -0.68
C -1.02 -1.56 0.25
H -0.97 -2.18 1.16
N 0.98 1.41 -0.11
N 0.66 -0.12 1.34
H 1.39 2.24 -0.48
C 0.07 0.60 -0.67

Rotational constants (GHz): 2.209, 1.959, 1.038

O=C(Nc1cccnc1)NC1CCCCCC1, C13H19N3O

36
O=C(Nc1cccnc1)NC1CCCCCC1
C 0.50 -1.07 -0.32
C 0.97 -3.49 -0.65
H 0.68 -4.28 -2.63
H 2.22 -5.37 1.84
C -1.35 1.22 0.71
C 1.88 -6.02 -0.17
C 1.87 -5.09 0.86
C -0.38 4.16 0.46
H 2.24 -7.02 -0.01
H -1.06 1.97 -2.16
C 1.40 -3.80 0.63
H -2.31 1.45 0.23
H 0.67 3.88 0.58
H 0.71 1.44 0.23
H -2.26 3.88 1.44
H -0.42 5.25 0.48
N 0.45 -2.25 -1.04
C -0.91 3.69 -0.90
C -1.21 3.63 1.63
H -0.67 4.43 -1.66
H -1.42 0.20 1.08
H 0.20 -2.18 -2.01
H 0.59 2.47 -1.88
H 1.39 -3.06 1.41
H -2.00 3.66 -0.85
C 1.02 -4.50 -1.63
O 0.97 -0.97 0.79
H -0.10 1.91 2.29
N -0.03 -0.00 -1.01
C -0.38 2.34 -1.39
C -1.10 2.14 1.90
N 1.46 -5.73 -1.41
H -1.80 1.88 2.70
H -0.66 -0.20 -1.76
C -0.22 1.27 -0.32
H -0.93 4.17 2.54

Rotational constants (GHz): 1.596, 0.171, 0.160

NC(=O)[C@H]1CC[C@H](S(=O)(=O)N[C@H]2Cc3nonc32)O1, C9H12N4O5S

31
NC(=O)[C@H]1CC[C@H](S(=O)(=O)N[C@H]2Cc3nonc32)O1
S -0.37 -0.49 -2.19
N -1.70 0.26 -1.59
C 2.05 -0.39 0.34
H -0.44 -2.11 -0.50
N -1.55 0.66 1.99
C 1.64 -2.10 -1.26
C -2.88 2.31 -0.62
H 2.47 -2.46 0.72
O -2.52 1.26 2.80
C -1.81 1.15 0.82
C -2.91 2.01 0.87
N 1.47 0.01 2.67
N -3.37 2.11 2.07
C 2.46 -0.04 1.75
O -0.85 -1.43 -3.14
H 2.41 0.40 -0.33
C -1.60 1.37 -0.69
H -2.48 -0.37 -1.47
C 0.33 -1.42 -0.83
H -3.72 1.91 -1.18
H 0.50 -0.04 2.40
H -0.68 1.90 -0.91
H 3.63 -1.71 -0.39
H 2.01 -1.66 -2.19
H -2.70 3.34 -0.90
H 1.50 -3.16 -1.40
H 1.72 0.28 3.60
C 2.58 -1.75 -0.10
O 0.63 -0.52 0.22
O 0.55 0.55 -2.54
O 3.64 0.14 2.00

Rotational constants (GHz): 0.432, 0.324, 0.205

NC(=O)[C@H]1CC[C@H](S(=O)(=O)N[C@@H]2Cc3nonc32)O1, C9H12N4O5S

31
NC(=O)[C@H]1CC[C@H](S(=O)(=O)N[C@@H]2Cc3nonc32)O1
C 0.84 -0.65 -2.23
H -2.91 3.48 0.64
C 0.10 -1.34 -3.36
H -0.82 1.00 3.25
C 0.10 2.00 0.81
O 0.64 -2.44 2.13
C -0.94 3.10 0.97
N -2.21 2.76 0.65
H 0.90 2.63 2.71
O 1.98 -0.88 0.72
O -0.89 -2.77 -4.57
N -0.49 -1.42 -4.52
N 0.09 -2.14 -0.28
H 1.82 -0.26 -2.47
H -2.39 1.87 0.23
O -0.61 4.20 1.37
H 0.25 0.09 -1.68
C 0.09 -2.58 -2.72
H 0.62 -0.02 3.42
H -0.29 -3.06 -0.07
H 1.87 1.40 1.87
H 1.86 -2.47 -1.41
N -0.51 -3.48 -3.43
C 0.86 1.73 2.10
H -1.39 -0.68 1.64
H 0.76 2.30 -0.01
O -0.52 0.75 0.44
C -0.43 -0.17 1.50
C 0.05 0.60 2.73
S 0.73 -1.48 1.08
C 0.86 -2.06 -1.51

Rotational constants (GHz): 0.560, 0.220, 0.175